## Isomers of C10H10F2O, calculated (gas phase, 298.15 K, machine-learned potential, ±0.01 eV)

isomer: ΔH relative to the lowest isomer listed (eV)
C#C[C@H]1CCO[C@@H](C#C)[C@@H]1C(F)F: 0.046
C#C[C@H]1CCO[C@H](C#C)[C@H]1C(F)F: 0.037
C#C[C@H]1CCO[C@@H](C#C)[C@H]1C(F)F: 0.004
C#C[C@H]1CCO[C@H](C#C)[C@@H]1C(F)F: 0.000